## Conformers (calculated, gas phase, atoms numbered as in the SMILES, hydrogens last, ±0.1 kcal/mol)

### COCCC(=O)O/N=C\S(C)(=O)=O

conformer: shape, relative energy (kcal/mol)
1: C1-O2-C3-C4 -179°; O2-C3-C4-C5 65°; C3-C4-C5-O6 -160°; C4-C5-O7-N8 167°; C5-O7-N8-C9 160°, 0.00
2: C1-O2-C3-C4 177°; O2-C3-C4-C5 -62°; C3-C4-C5-O6 -72°; C4-C5-O7-N8 179°; C5-O7-N8-C9 167°, 0.34
3: C1-O2-C3-C4 70°; O2-C3-C4-C5 50°; C3-C4-C5-O6 -136°; C4-C5-O7-N8 171°; C5-O7-N8-C9 166°, 0.95
4: C1-O2-C3-C4 180°; O2-C3-C4-C5 -179°; C3-C4-C5-O6 1°; C4-C5-O7-N8 -179°; C5-O7-N8-C9 -173°, 2.12
5: C1-O2-C3-C4 170°; O2-C3-C4-C5 -73°; C3-C4-C5-O6 -15°; C4-C5-O7-N8 8°; C5-O7-N8-C9 -177°, 2.45

### COCCC(=O)O/N=C/[N+](=O)[O-]

1: C1-O2-C3-C4 173°; O2-C3-C4-C5 -73°; C3-C4-C5-O6 -13°; C4-C5-O7-N8 4°; C5-O7-N8-C9 -179°, 0.00
2: C1-O2-C3-C4 179°; O2-C3-C4-C5 180°; C3-C4-C5-O6 0°; C4-C5-O7-N8 0°; C5-O7-N8-C9 180°, 0.01
3: C1-O2-C3-C4 -180°; O2-C3-C4-C5 -180°; C3-C4-C5-O6 0°; C4-C5-O7-N8 -180°; C5-O7-N8-C9 -180°, 0.19
4: C1-O2-C3-C4 180°; O2-C3-C4-C5 175°; C3-C4-C5-O6 -97°; C4-C5-O7-N8 -2°; C5-O7-N8-C9 178°, 1.22

### COCCC(=O)O/N=C/[SiH3]

1: C1-O2-C3-C4 -173°; O2-C3-C4-C5 69°; C3-C4-C5-O6 40°; C4-C5-O7-N8 -174°; C5-O7-N8-C9 -170°, 0.00
2: C1-O2-C3-C4 179°; O2-C3-C4-C5 179°; C3-C4-C5-O6 0°; C4-C5-O7-N8 179°; C5-O7-N8-C9 179°, 0.12
3: C1-O2-C3-C4 180°; O2-C3-C4-C5 180°; C3-C4-C5-O6 0°; C4-C5-O7-N8 179°; C5-O7-N8-C9 179°, 0.96
4: C1-O2-C3-C4 -172°; O2-C3-C4-C5 75°; C3-C4-C5-O6 12°; C4-C5-O7-N8 -3°; C5-O7-N8-C9 179°, 1.34

### COCCC(=O)O/N=C\[SiH3]

1: C1-O2-C3-C4 173°; O2-C3-C4-C5 -67°; C3-C4-C5-O6 -47°; C4-C5-O7-N8 177°; C5-O7-N8-C9 170°, 0.00
2: C1-O2-C3-C4 -180°; O2-C3-C4-C5 -180°; C3-C4-C5-O6 0°; C4-C5-O7-N8 180°; C5-O7-N8-C9 179°, 0.14
3: C1-O2-C3-C4 172°; O2-C3-C4-C5 -75°; C3-C4-C5-O6 -13°; C4-C5-O7-N8 3°; C5-O7-N8-C9 -179°, 0.20
4: C1-O2-C3-C4 179°; O2-C3-C4-C5 -179°; C3-C4-C5-O6 97°; C4-C5-O7-N8 0°; C5-O7-N8-C9 -178°, 1.10
5: C1-O2-C3-C4 80°; O2-C3-C4-C5 176°; C3-C4-C5-O6 2°; C4-C5-O7-N8 -1°; C5-O7-N8-C9 177°, 1.26